Computed positions (Å) and forces (kcal/mol/Å, ±0.2), distorted molecules. Atoms in the order of the SMILES, hydrogens last

**C#C[C@@H]1CC[C@H](C2CCC2)CC1**

Energy above the relaxed shape: 30.3 kcal/mol

atom x y z Fx Fy Fz
C1 1.077 3.725 1.210 -1.7 3.3 -4.8
C2 1.095 3.099 0.163 -4.6 39.4 66.0
C3 1.073 2.336 -1.018 17.7 -50.1 -21.4
C4 -0.330 1.914 -1.431 6.1 -2.9 -33.1
C5 -0.938 0.908 -0.442 -13.7 -18.5 -14.8
C6 -0.027 -0.354 -0.280 -62.8 -4.0 -6.7
C7 -0.655 -1.352 0.759 -6.1 52.0 -65.3
C8 -2.018 -2.057 0.299 7.9 33.3 73.1
C9 -1.449 -3.293 1.071 40.8 17.1 -89.1
C10 0.004 -2.658 0.877 20.7 -75.1 -37.8
C11 1.311 0.067 0.100 56.4 1.7 12.8
C12 1.972 1.048 -0.839 -59.8 6.6 -40.1
H13 1.029 4.363 2.095 2.5 -16.4 -19.6
H14 1.466 2.945 -1.805 10.5 7.1 -13.8
H15 -0.193 1.463 -2.514 -13.9 14.3 48.4
H16 -0.895 2.859 -1.532 -5.2 -15.5 0.4
H17 -1.942 0.623 -0.853 17.2 1.1 12.7
H18 -1.092 1.313 0.574 1.8 5.8 -12.1
H19 0.006 -0.865 -1.249 -0.7 -2.1 -0.3
H20 -0.694 -0.816 1.684 -12.1 3.5 18.2
H21 -2.935 -1.533 0.749 24.4 -24.0 -25.3
H22 -2.025 -2.200 -0.765 -5.1 0.7 -9.6
H23 -1.647 -4.250 0.648 -2.0 -18.0 -5.4
H24 -1.635 -3.283 2.057 -24.2 2.8 79.4
H25 0.482 -2.970 -0.184 -25.3 12.6 52.6
H26 0.752 -2.898 1.655 -8.6 9.2 -8.5
H27 1.981 -0.812 0.180 -6.3 8.0 7.1
H28 1.265 0.593 1.042 1.0 -4.3 17.5
H29 2.921 1.343 -0.586 51.9 14.3 28.2
H30 2.108 0.586 -1.813 -6.7 -1.9 -8.9

**CC(=O)CCSC(=O)C[S@](C)=O**

Energy above the relaxed shape: 23.1 kcal/mol

atom x y z Fx Fy Fz
C1 -0.581 -1.949 -2.299 -0.1 -0.6 -1.0
C2 0.681 -2.048 -1.496 -8.3 4.8 0.1
O3 1.775 -2.174 -2.003 1.5 -0.2 1.7
C4 0.524 -1.972 0.012 -65.6 46.9 20.1
C5 1.775 -1.447 0.693 -6.9 4.5 2.1
S6 2.075 0.268 0.211 0.1 0.1 -0.1
C7 0.829 1.037 1.175 0.3 0.5 0.3
O8 0.189 0.485 2.044 0.4 0.7 0.8
C9 0.564 2.462 0.758 -0.4 -0.3 -0.2
S10 -0.970 2.513 -0.252 0.0 -0.2 -0.3
C11 -2.134 2.314 1.097 -0.4 -0.1 -0.6
O12 -1.020 1.258 -1.040 -0.1 0.6 0.4
H13 -0.964 -0.932 -2.195 0.2 -0.3 0.2
H14 -1.341 -2.625 -1.902 0.4 0.4 0.2
H15 -0.384 -2.172 -3.343 0.0 -0.3 0.0
H16 0.309 -2.987 0.365 -5.0 3.4 1.7
H17 -0.604 -1.180 0.340 83.1 -58.6 -24.6
H18 1.687 -1.479 1.776 0.0 -0.2 -0.3
H19 2.654 -1.998 0.372 0.0 -1.1 -1.0
H20 1.356 2.853 0.121 0.2 0.0 -0.1
H21 0.415 3.105 1.623 0.1 -0.1 0.0
H22 -2.076 3.185 1.748 -0.1 0.2 0.3
H23 -3.116 2.261 0.632 0.5 0.0 0.2
H24 -1.905 1.400 1.640 0.0 0.1 0.1

**CC(=O)Nc1ccn[nH]1**

Energy above the relaxed shape: 52.4 kcal/mol

atom x y z Fx Fy Fz
C1 -0.533 2.867 0.450 -31.5 -153.2 26.9
C2 0.101 1.470 -0.051 183.6 189.1 12.5
O3 1.362 1.628 -0.318 -71.7 -25.7 -14.2
N4 -0.393 0.367 0.248 -135.6 -113.7 33.6
C5 0.013 -0.956 -0.056 -86.2 27.6 32.7
C6 -0.624 -2.199 -0.016 -12.0 40.5 35.8
C7 0.457 -3.023 -0.382 -74.3 -92.2 -31.1
N8 1.451 -2.351 -0.863 52.9 -38.2 10.3
N9 1.182 -1.142 -0.495 111.0 69.0 -54.8
H10 -0.010 3.239 1.242 41.7 11.7 46.4
H11 -1.516 2.648 0.801 -24.6 8.2 0.8
H12 -0.495 3.497 -0.286 -1.9 80.6 -98.3
H13 -1.376 0.494 0.563 24.4 -20.0 -6.8
H14 -1.649 -2.264 0.381 20.0 -17.9 -7.9
H15 0.351 -4.129 -0.573 9.9 33.1 8.3
H16 1.822 -0.391 -0.744 -5.8 1.1 5.7

**CCCOCOCCOC**

Energy above the relaxed shape: 160.9 kcal/mol

atom x y z Fx Fy Fz
C1 1.424 -2.255 3.437 56.4 -33.2 -221.2
C2 0.260 -1.744 2.568 -74.4 -256.4 -19.0
C3 0.119 -1.854 1.037 164.2 69.4 123.9
O4 1.359 -0.878 0.811 -54.6 -39.3 -116.0
C5 1.402 -0.847 -0.783 165.0 -100.9 47.0
O6 0.446 -0.400 -1.446 -161.8 106.0 -30.8
C7 0.137 1.079 -1.100 -15.5 -57.3 36.3
C8 -1.079 1.652 -1.910 43.5 -116.9 21.4
O9 -1.037 2.974 -1.546 -85.0 26.2 -57.2
C10 -2.243 3.537 -2.345 -20.1 -4.1 208.2
H11 1.374 -2.243 4.447 -5.3 3.2 62.5
H12 2.196 -1.647 2.832 0.5 -12.6 53.0
H13 1.650 -3.270 2.860 -4.2 28.4 52.1
H14 -0.648 -2.441 2.943 27.9 32.6 -13.5
H15 0.085 -0.944 2.963 -58.4 219.9 73.2
H16 0.435 -2.797 0.791 4.6 -49.3 -33.5
H17 -0.693 -1.397 0.688 -75.3 28.5 -36.5
H18 1.544 -1.951 -1.321 -2.3 45.2 51.5
H19 2.368 -0.335 -1.055 -10.4 -1.3 23.7
H20 0.311 1.237 0.056 -36.2 -12.6 -48.3
H21 0.963 1.506 -1.455 77.9 47.7 -38.9
H22 -0.845 1.377 -3.084 -19.7 21.5 63.6
H23 -1.917 0.899 -1.478 16.6 54.6 -31.2
H24 -2.205 3.261 -3.251 16.4 -42.9 -154.9
H25 -2.301 4.563 -2.170 9.8 37.2 -0.4
H26 -3.227 3.130 -1.878 40.4 6.6 -14.7

**C[C@H]1C(=O)OC[C@@H]1[C@H]1CO1**

Energy above the relaxed shape: 39.3 kcal/mol

atom x y z Fx Fy Fz
C1 -1.644 1.348 0.316 116.1 -20.7 -27.6
C2 -0.404 0.447 0.727 -62.8 -64.1 -38.0
C3 -0.709 -0.297 2.013 53.9 -11.7 -86.0
O4 -1.271 0.184 2.898 -48.0 20.2 84.2
O5 -0.205 -1.554 1.963 16.1 -13.4 -1.8
C6 0.532 -1.789 0.713 -126.5 -16.1 -3.9
C7 -0.018 -0.772 -0.246 -46.4 54.5 -5.5
C8 0.902 -0.448 -1.353 51.0 116.0 35.6
C9 1.355 0.972 -1.849 -42.4 -84.9 113.2
O10 2.197 0.204 -0.961 -27.1 -9.5 -9.4
H11 -1.295 1.852 -0.575 -6.6 4.0 -11.9
H12 -2.402 0.709 0.072 -56.4 -24.6 -2.0
H13 -1.700 2.085 1.032 -25.9 28.1 40.5
H14 0.460 0.966 0.852 56.2 44.3 13.2
H15 1.505 -1.656 0.783 106.0 15.7 24.4
H16 0.318 -2.809 0.406 -0.5 -1.1 3.5
H17 -0.962 -1.038 -0.769 7.9 -10.9 14.5
H18 1.087 -1.159 -2.024 14.0 -67.7 -59.1
H19 0.827 1.719 -1.312 -1.9 25.5 -6.4
H20 1.729 1.012 -2.775 23.2 16.4 -77.6

**CC#CC1=CCCC1**

Energy above the relaxed shape: 67.0 kcal/mol

atom x y z Fx Fy Fz
C1 3.433 1.223 -1.665 -56.5 17.5 33.8
C2 2.140 0.742 -0.936 -79.5 -25.2 32.7
C3 1.005 0.340 -0.425 320.7 107.1 -145.1
C4 -0.026 -0.073 0.130 -227.3 -114.8 156.2
C5 -0.238 -0.964 1.310 149.8 91.4 -152.4
C6 -1.501 -1.104 1.670 -220.8 -17.9 44.8
C7 -2.447 -0.539 0.504 65.2 -12.0 -67.8
C8 -1.411 0.445 -0.314 -14.6 -13.7 88.4
H9 3.625 2.320 -1.385 -4.9 -38.9 -12.1
H10 4.252 0.593 -1.357 6.0 -0.8 -0.3
H11 3.211 1.111 -2.725 8.7 4.5 -0.1
H12 0.628 -1.391 1.686 28.5 -20.0 25.3
H13 -1.921 -2.137 1.843 20.7 15.8 4.8
H14 -1.808 -0.525 2.583 10.3 -9.9 -6.9
H15 -3.391 -0.058 0.710 -0.8 -0.1 12.8
H16 -2.619 -1.374 -0.277 0.3 23.5 34.2
H17 -1.512 1.466 0.081 -0.2 -2.4 -4.1
H18 -1.560 0.477 -1.338 -5.5 -4.0 -44.2